Calculated positions (nm) and forces (kJ/mol/nm, ±9), a distorted molecule. Atoms in the order of the SMILES, hydrogens last

CC(=O)CN(C)/C=C/B(O)O

Energy above the relaxed shape: 1136.7 kJ/mol

atom x y z Fx Fy Fz
C1 0.0656 -0.0708 0.2500 -3230 4281 -28314
C2 0.1648 -0.1321 0.1538 1850 -4856 3042
O3 0.2673 -0.1895 0.2035 -2069 2098 -1416
C4 0.1331 -0.1718 0.0087 -6273 5772 2583
N5 0.0955 -0.0376 -0.0575 -4942 -6204 -541
C6 0.1729 0.0640 -0.0849 7323 -6677 18350
C7 -0.0444 -0.0159 -0.0703 2370 -8171 1799
C8 -0.0866 0.0983 -0.0889 -9435 3688 -2365
B9 -0.2657 0.1098 -0.1357 6903 -11255 5412
O10 -0.3443 -0.0033 -0.1012 4411 410 -290
O11 -0.3128 0.2145 -0.1600 -4308 13256 -2672
H12 0.0603 -0.0784 0.3284 505 -2112 24849
H13 -0.0491 -0.1150 0.2261 2713 880 -200
H14 0.0508 0.0406 0.2026 204 -2180 1658
H15 0.2125 -0.1965 -0.0341 6543 -2573 -3148
H16 0.0488 -0.2418 -0.0117 635 578 648
H17 0.1721 0.1180 -0.1486 -1301 10751 -14162
H18 0.2924 0.0399 -0.0628 -2831 172 -786
H19 0.1626 0.1465 0.0238 285 -1063 -2445
H20 -0.1221 -0.1124 -0.0562 2406 2508 -396
H21 -0.0435 0.1852 -0.1106 2340 2949 -467
H22 -0.4337 -0.0025 -0.1146 -3138 420 -614
H23 -0.2667 0.3047 -0.1485 -959 -2676 -526

Bond to hydrogen, length, relaxed length, force on H away from its neighbour:
C1–H12 0.0789 0.1086 24847
C1–H13 0.1252 0.1090 -2757
C1–H14 0.1220 0.1092 -2660
C4–H15 0.0935 0.1089 7675
C4–H16 0.1115 0.1092 -962
C6–H17 0.0835 0.1089 17766
C6–H18 0.1239 0.1087 -2904
C6–H19 0.1369 0.1096 -2604
C7–H20 0.1247 0.1084 -3485
C8–H21 0.0994 0.1084 3695
O10–H22 0.0904 0.0959 3198
O11–H23 0.1019 0.0956 -2861